Enthalpies of homolysis, computed (isolated molecules, 298.15 K, some bonds left out, from a machine-learned potential, ±1.8 kJ/mol)

O=CC(Br)CO

bond  radicals formed                          enthalpy of homolysis (kJ/mol)
O-H   [O]CC(Br)C=O + hydrogen atom ([H])       453
C-O   [CH2]C(Br)C=O + hydroxyl radical ([OH])  392
C-H   O=[C]C(Br)CO + hydrogen atom ([H])       387
C-H   O=C[C](Br)CO + hydrogen atom ([H])       376
C-C   formyl radical ([CH]=O) + OC[CH]Br       346
C-C   O=C[CH]Br + [CH2]O                       335
C-Br  O=C[CH]CO + bromine atom ([Br])          258

OCC(Br)C(F)F

bond  radicals formed                            enthalpy of homolysis (kJ/mol)
C-F   OCC(Br)[CH]F + fluorine atom ([F])         489
O-H   [O]CC(Br)C(F)F + hydrogen atom ([H])       449
C-H   OCC(Br)[C](F)F + hydrogen atom ([H])       424
C-H   OC[C](Br)C(F)F + hydrogen atom ([H])       419
C-O   hydroxyl radical ([OH]) + [CH2]C(Br)C(F)F  392
C-H   O[CH]C(Br)C(F)F + hydrogen atom ([H])      391
C-C   OC[CH]Br + F[CH]F                          390
C-C   [CH2]O + FC(F)[CH]Br                       370
C-Br  OC[CH]C(F)F + bromine atom ([Br])          299

OCC(Br)C1CC1

bond  radicals formed                            enthalpy of homolysis (kJ/mol)
C-H   OCC(Br)C1[CH]C1 + hydrogen atom ([H])      455
O-H   [O]CC(Br)C1CC1 + hydrogen atom ([H])       446
C-H   OCC(Br)[C]1CC1 + hydrogen atom ([H])       436
C-C   OC[CH]Br + [CH]1CC1                        420
C-H   OC[C](Br)C1CC1 + hydrogen atom ([H])       406
C-H   O[CH]C(Br)C1CC1 + hydrogen atom ([H])      391
C-O   hydroxyl radical ([OH]) + [CH2]C(Br)C1CC1  391
C-C   [CH2]O + Br[CH]C1CC1                       357
C-Br  OC[CH]C1CC1 + bromine atom ([Br])          297